A relaxed molecule, calculated positions (Å). Atoms in the order of the SMILES, hydrogens last

COCOC(=S)CNC(C)=O

22
COCOC(=S)CNC(C)=O
C 3.857 -1.097 -0.395
O 3.199 -1.888 0.585
C 1.854 -1.994 0.376
O 1.255 -0.710 0.680
C -0.057 -0.592 0.548
S -1.086 -1.772 0.095
C -0.461 0.821 0.924
N -1.835 1.129 0.663
C -2.183 1.650 -0.556
C -3.665 1.728 -0.819
O -1.357 2.071 -1.343
H 4.921 -1.182 -0.202
H 3.553 -0.053 -0.323
H 3.636 -1.472 -1.397
H 1.597 -2.233 -0.659
H 1.447 -2.735 1.057
H -0.228 0.957 1.981
H 0.155 1.510 0.350
H -2.523 0.558 1.121
H -3.839 1.540 -1.874
H -4.236 1.023 -0.219
H -4.005 2.737 -0.592

Double bonds: C5=S6, C9=O11

Angles: C1–O2–C3 113°, O2–C3–O4 108°, C3–O4–C5 118°, O4–C5–S6 126°, O4–C5–C7 109°, S6–C5–C7 125°, C5–C7–N8 114°, C7–N8–C9 119°, N8–C9–C10 115°, N8–C9–O11 122°, C10–C9–O11 122°